Reaction enthalpies from bond strengths, calculated (gas phase, 298.15 K, bond dissociation enthalpies in kJ/mol, ±2 kJ/mol)

CCC=COP(=O)(O)O + CCl -> C + O=P(O)(O)OC=CCCCl
Broken: H-C in CCC=COP(=O)(O)O 426, C-Cl in CCl 350
Formed: H-C in C 438, C-Cl in O=P(O)(O)OC=CCCCl 357
ΔH = 776 - 795 = -19 kJ/mol